Computed conformers (gas phase, atoms numbered as in the SMILES, hydrogens last, ±0.4 kJ/mol):

**C[Si](C)(C)C/C=C\c1ccc(N)cc1**

conformer	shape	relative energy (kJ/mol)
1	C1-Si2-C5-C6 -55°; Si2-C5-C6-C7 -111°; C6-C7-C8-C9 35°; C10-C11-N12-H30 -156°	0.0
2	C1-Si2-C5-C6 -178°; Si2-C5-C6-C7 -96°; C6-C7-C8-C9 131°; C10-C11-N12-H30 156°	0.4
3	C1-Si2-C5-C6 66°; Si2-C5-C6-C7 -94°; C6-C7-C8-C9 134°; C10-C11-N12-H30 28°	0.4
4	C1-Si2-C5-C6 -63°; Si2-C5-C6-C7 95°; C6-C7-C8-C9 50°; C10-C11-N12-H30 -27°	0.5

**Cc1ccc(/C=C\CC(=O)O)cc1**

conformer	shape	relative energy (kJ/mol)
1	C4-C5-C6-C7 -39°; C6-C7-C8-C9 105°; C7-C8-C9-O10 -103°; C8-C9-O11-H23 -177°	0.0
2	C4-C5-C6-C7 -38°; C6-C7-C8-C9 -146°; C7-C8-C9-O10 -9°; C8-C9-O11-H23 179°	1.7
3	C4-C5-C6-C7 -36°; C6-C7-C8-C9 -146°; C7-C8-C9-O10 -6°; C8-C9-O11-H23 179°	1.8
4	C4-C5-C6-C7 47°; C6-C7-C8-C9 -104°; C7-C8-C9-O10 19°; C8-C9-O11-H23 -177°	2.6
5	C4-C5-C6-C7 -139°; C6-C7-C8-C9 -116°; C7-C8-C9-O10 -83°; C8-C9-O11-H23 -177°	3.0

**Cc1ccc(/C=C/CC(F)F)cc1**

conformer	shape	relative energy (kJ/mol)
1	C4-C5-C6-C7 12°; C6-C7-C8-C9 -116°; C7-C8-C9-F10 -62°	0.0
2	C4-C5-C6-C7 16°; C6-C7-C8-C9 -114°; C7-C8-C9-F10 -177°	3.1
3	C4-C5-C6-C7 -169°; C6-C7-C8-C9 -11°; C7-C8-C9-F10 -173°	6.7
4	C4-C5-C6-C7 -12°; C6-C7-C8-C9 0°; C7-C8-C9-F10 60°	11.4

**Cc1ccc(/C=C\CC(F)F)cc1**

conformer	shape	relative energy (kJ/mol)
1	C4-C5-C6-C7 -141°; C6-C7-C8-C9 135°; C7-C8-C9-F10 63°	0.0
2	C4-C5-C6-C7 -40°; C6-C7-C8-C9 -133°; C7-C8-C9-F10 -179°	0.0
3	C4-C5-C6-C7 44°; C6-C7-C8-C9 -116°; C7-C8-C9-F10 67°	0.9
4	C4-C5-C6-C7 -40°; C6-C7-C8-C9 -140°; C7-C8-C9-F10 -59°	3.1

**Cc1ccc(/C=C/CCC#N)cc1**

conformer	shape	relative energy (kJ/mol)
1	C4-C5-C6-C7 -13°; C6-C7-C8-C9 -116°; C7-C8-C9-C10 -61°	0.0
2	C4-C5-C6-C7 -7°; C6-C7-C8-C9 -117°; C7-C8-C9-C10 -178°	1.2
3	C4-C5-C6-C7 20°; C6-C7-C8-C9 -106°; C7-C8-C9-C10 66°	2.0
4	C4-C5-C6-C7 -168°; C6-C7-C8-C9 0°; C7-C8-C9-C10 180°	3.0
5	C4-C5-C6-C7 16°; C6-C7-C8-C9 -1°; C7-C8-C9-C10 -67°	4.2

**Cc1ccc(/C=C\CCC#N)cc1**

conformer	shape	relative energy (kJ/mol)
1	C4-C5-C6-C7 140°; C6-C7-C8-C9 -132°; C7-C8-C9-C10 -62°	0.0
2	C4-C5-C6-C7 -128°; C6-C7-C8-C9 -124°; C7-C8-C9-C10 66°	0.0
3	C4-C5-C6-C7 40°; C6-C7-C8-C9 135°; C7-C8-C9-C10 178°	0.8
4	C4-C5-C6-C7 -86°; C6-C7-C8-C9 -106°; C7-C8-C9-C10 -60°	5.5